# Vibrations, calculated (gas phase, harmonic)

## CS[C@@H]1C=CCCC1, C7H12S

Vibrational wavenumbers, cm⁻¹: 67, 103, 160, 182, 246, 257, 364, 434, 459, 541, 649, 732, 742, 766, 848, 888, 909, 932, 973, 986, 994, 1021, 1066, 1079, 1107, 1161, 1167, 1242, 1261, 1290, 1344, 1354, 1362, 1384, 1392, 1428, 1473, 1481, 1490, 1491, 1501, 1698, 3015, 3019, 3038, 3042, 3045, 3068, 3084, 3096, 3126, 3142, 3156, 3180
Zero-point energy: 110.1 kcal/mol
Entropy at 298.15 K (vibrations below 60 cm^-1 counted as 60): 381.4 J/(mol K)
Rotational constants (GHz): 3.431, 1.164, 1.012

## CS[C@@H]1C=CCC[C@@H]1[Si](C)(C)C, C10H20SSi

Vibrational wavenumbers, cm⁻¹: 53, 73, 106, 113, 122, 147, 158, 161, 171, 186, 198, 207, 213, 215, 259, 286, 302, 351, 441, 451, 573, 602, 638, 678, 684, 697, 701, 730, 746, 762, 763, 810, 859, 861, 867, 883, 927, 960, 977, 980, 993, 997, 1054, 1076, 1105, 1165, 1188, 1216, 1258, 1276, 1280, 1285, 1292, 1315, 1335, 1352, 1375, 1378, 1423, 1457, 1462, 1464, 1468, 1473, 1477, 1480, 1483, 1491, 1504, 1696, 2955, 3011, 3023, 3025, 3026, 3035, 3040, 3043, 3057, 3093, 3101, 3102, 3105, 3107, 3121, 3125, 3132, 3138, 3150, 3172
Zero-point energy: 173.4 kcal/mol
Entropy at 298.15 K (vibrations below 60 cm^-1 counted as 60): 524.7 J/(mol K)
Rotational constants (GHz): 0.923, 0.592, 0.471